Conformers of C[Si](C)(C)[C@H]1N[C@H](O)N(C(N)=O)[C@@H]1Cl (computed, isolated molecules, atoms numbered as in the SMILES, hydrogens last, from a machine-learned potential, ±0.4 kJ/mol):

| conformer | shape | ΔE (kJ/mol) |
| --- | --- | --- |
| 1 | C1-Si2-C5-N6 66°; N6-C7-O8-H27 179°; C7-N9-C10-N11 -172°; N9-C10-N11-H28 34°; hydrogen bond O8-H···O12 2.19 Å | 0.00 |
| 2 | C1-Si2-C5-N6 64°; N6-C7-O8-H27 -66°; C7-N9-C10-N11 -1°; N9-C10-N11-H28 -174°; hydrogen bond N11-H···O8 2.27 Å | 2.43 |
| 3 | C1-Si2-C5-N6 55°; N6-C7-O8-H27 175°; C7-N9-C10-N11 172°; N9-C10-N11-H28 168° | 8.91 |
| 4 | C1-Si2-C5-N6 -64°; N6-C7-O8-H27 74°; C7-N9-C10-N11 -19°; N9-C10-N11-H28 -32°; hydrogen bond N11-H···O8 2.22 Å | 11.49 |
| 5 | C1-Si2-C5-N6 -54°; N6-C7-O8-H27 -179°; C7-N9-C10-N11 176°; N9-C10-N11-H28 169° | 11.60 |